Computed heats of reaction (gas phase, 298.15 K, ±2 kJ/mol)

reaction: heat of reaction (kJ/mol)
C=CCC1C=C1 + BrBr → BrCC(Br)CC1C=C1: -128.0
C=CCC1C=C1 + [H][H] → C=CCC1CC1: -228.1
C=CCC1C=C1 + ClCl → C=CCC1(Cl)C=C1 + Cl: -145.2
C=CCC1C=C1 + Cl → C=CCC1CC1Cl: -163.5
C=CCC1C=C1[N+](=O)[O-] + BrBr → O=[N+]([O-])C1=CC1CC(Br)CBr: -124.0
C=CCC1C=C1[N+](=O)[O-] + [H][H] → CCCC1C=C1[N+](=O)[O-]: -127.2
C=CCC1C=C1[N+](=O)[O-] + [H][H] → C=CCC1CC1[N+](=O)[O-]: -268.4
C=CCC1C=C1[N+](=O)[O-] + Br → CC(Br)CC1C=C1[N+](=O)[O-]: -83.6
CC#CC1=CC1N + ClCl → CC#CC1=CC1(N)Cl + Cl: -143.4
CC#CC1=CC1N + C → C#CC + CC1=CC1N: 29.8
CC#CC1=CC1N + BrBr → CC#CC1(Br)C(N)C1Br: -174.2
CC#CC1=CC1N + Cl → CC#CC1(Cl)CC1N: -131.3
CC#CC1C=C1C(N)=O + Cl → CC#CC1CC1(Cl)C(N)=O: -166.1
CC#CC1C=C1C(N)=O + O → CC#CC1C=C1C(=O)O + N: 16.3
CC#CC1C=C1C(N)=O + Br → CC#CC1C(Br)C1C(N)=O: -168.7
CC#CC1C=C1C(N)=O + O → CC#CC1C(O)C1C(N)=O: -151.9
CC#CC1C=C1Cl + Cl → CC#CC1CC1(Cl)Cl: -149.4
CC#CC1C=C1Cl + [H][H] → CC#CC1CC1Cl: -229.4
CC#CC1C=C1Cl + O → CC#CC1C(O)C1Cl: -144.0
CC#CC1C=C1Cl + [H][H] → CC=CC1C=C1Cl: -163.2
CC#CC1C=C1S(C)=O + [H][H] → CC=CC1C=C1S(C)=O: -165.9
CC#CC1C=C1S(C)=O + Br → CC#CC1C(Br)C1S(C)=O: -171.9
CC#CC1C=C1S(C)=O + ClCl → CS(=O)C1=CC1C#CCCl + Cl: -96.7
CC#CC1C=C1S(C)=O + [H][H] → CC#CC1CC1S(C)=O: -239.5
CC(=O)C1=CC1 + Br → CC(=O)C1CC1Br: -176.1
CC(=O)C1=CC1 + CN → CN=C(C)C1=CC1 + O: -14.5
CC(=O)C1=CC1 + BrBr → CC(=O)C1(Br)CC1Br: -204.8
CC(=O)C1=CC1 + ClCl → CC(=O)C1=CC1Cl + Cl: -134.7
CC(=O)C1=CC1C(F)F + ClCl → CC(=O)C1=CC1(Cl)C(F)F + Cl: -127.7
CC(=O)C1=CC1C(F)F + C → CC + O=CC1=CC1C(F)F: 44.9
CC(=O)C1=CC1C(F)F + O → CC(=O)C1C(O)C1C(F)F: -154.7
CC(=O)C1=CC1C(F)F + Br → CC(=O)C1(Br)CC1C(F)F: -162.5
CC(=O)C1=CC1P(C)C + O → CC(=O)C1C(O)C1P(C)C: -161.5
CC(=O)C1=CC1P(C)C + ClCl → CC(=O)C1=CC1(Cl)P(C)C + Cl: -138.9
CC(=O)C1=CC1P(C)C + Br → CC(=O)C1C(Br)C1P(C)C: -175.3
CC(=O)C1=CC1P(C)C + Br → CC(=O)C1(Br)CC1P(C)C: -172.5
CC(=O)CC1=CC1 + Cl → CC(=O)CC1CC1Cl: -156.8
CC(=O)CC1=CC1 + ClCl → CC(=O)C(Cl)C1=CC1 + Cl: -111.5
CC(=O)CC1=CC1 + C → CC(C)=O + CC1=CC1: 3.5
CC(=O)CC1=CC1 + [H][H] → CC(=O)CC1CC1: -221.2
CC(=O)CC1=CC1CN + Cl → CC(=O)CC1(Cl)CC1CN: -158.1
CC(=O)CC1=CC1CN + C → CC(C)=O + CC1=CC1CN: 9.7
CC(=O)CC1=CC1CN + BrBr → CC(=O)CC1(Br)C(Br)C1CN: -206.8
CC(=O)CC1=CC1CN + C → CC(=O)CC1=CC1C + CN: 26.2
CC(=O)NC1=CC1 + O → CC(=O)NC1CC1O: -133.5
CC(=O)NC1=CC1 + O → CC(=O)NC1(O)CC1: -153.0
CC(=O)NC1=CC1 + [H][H] → CC(=O)NC1CC1: -208.4
CC(=O)NC1=CC1 + BrBr → CC(=O)NC1(Br)CC1Br: -191.7